**Electron affinities of radicals, computed (gas phase, 298.15 K, ±0.6 kcal/mol)**

| radical | anion | electron affinity (kcal/mol) |
| --- | --- | --- |
| CO[CH]C(=O)NCCN | CO[CH-]C(=O)NCCN | 29.1 |
| COCC(=O)NCC[NH] | COCC(=O)NCC[NH-] | 33.7 |
| CS(=O)(=O)c1cccc(N[CH]C(=O)O)c1 | CS(=O)(=O)c1cccc(N[CH-]C(=O)O)c1 | 42.6 |
| FC(F)C([N]C1CCCC1)c1ncccc1CSc1ccccc1 | FC(F)C([N-]C1CCCC1)c1ncccc1CSc1ccccc1 | 42.8 |
| [CH2]S(=O)(=O)c1cccc(NCC(=O)O)c1 | [CH2-]S(=O)(=O)c1cccc(NCC(=O)O)c1 | 57.8 |
| CS(=O)(=O)c1cccc([N]CC(=O)O)c1 | CS(=O)(=O)c1cccc([N-]CC(=O)O)c1 | 66.1 |
| COCC(=O)[N]CCN | COCC(=O)[N-]CCN | 67.7 |
| CS(=O)(=O)c1cccc(NCC([O])=O)c1 | CS(=O)(=O)c1cccc(NCC(=O)[O-])c1 | 98.0 |